# Conformers (calculated, isolated molecules, atoms numbered as in the SMILES, hydrogens last, machine-learned potential, ±0.4 kJ/mol)

## C1CC[C@H]2CCOCC[C@@H]2NC1

conformer	shape	ΔE (kJ/mol)
1	differs in other angles	0.0
2	differs in other angles	7.8
3	differs in other angles	8.6
4	differs in other angles	13.1
5	differs in other angles	16.3

## F[C@]12CCC[C@H]1[C@H]1OCCC[C@H]1N[C@@H]2CNc1ncncn1

conformer	shape	ΔE (kJ/mol)
1	N13-C14-C15-N16 58°; C14-C15-N16-C17 160°; C15-N16-C17-N18 -6°	0.0
2	N13-C14-C15-N16 -58°; C14-C15-N16-C17 145°; C15-N16-C17-N18 -4°	3.8
3	N13-C14-C15-N16 -56°; C14-C15-N16-C17 137°; C15-N16-C17-N18 -3°	8.2
4	N13-C14-C15-N16 61°; C14-C15-N16-C17 -91°; C15-N16-C17-N18 170°	8.9
5	N13-C14-C15-N16 -56°; C14-C15-N16-C17 -108°; C15-N16-C17-N18 -15°	10.3

## F[C@]12CCC[C@H]1[C@@H]1OCCC[C@H]1N[C@H]2CNc1ncncn1

conformer	shape	ΔE (kJ/mol)
1	N13-C14-C15-N16 48°; C14-C15-N16-C17 -86°; C15-N16-C17-N18 -5°; F1 on C2 equatorial; C3 on C2 axial; C5 on C6 equatorial; O8 on C7 equatorial; C11 on C12 equatorial; C15 on C14 equatorial; C6 on C7 equatorial; N13 on C12 equatorial	0.0
2	N13-C14-C15-N16 -58°; C14-C15-N16-C17 -81°; C15-N16-C17-N18 2°; F1 on C2 equatorial; C3 on C2 axial; C5 on C6 equatorial; O8 on C7 equatorial; C11 on C12 equatorial; C15 on C14 equatorial; C6 on C7 equatorial; N13 on C12 equatorial	1.9
3	N13-C14-C15-N16 -57°; C14-C15-N16-C17 -169°; C15-N16-C17-N18 -173°; F1 on C2 equatorial; C3 on C2 axial; C5 on C6 equatorial; O8 on C7 equatorial; C11 on C12 equatorial; C15 on C14 equatorial; C6 on C7 equatorial; N13 on C12 equatorial	2.4

## F[C@]12CCC[C@H]1[C@@H]1OCCC[C@@H]1N[C@H]2CNc1ncncn1

conformer	shape	ΔE (kJ/mol)
1	N13-C14-C15-N16 -51°; C14-C15-N16-C17 -167°; C15-N16-C17-N18 5°; F1 on C2 axial; C3 on C2 equatorial; C5 on C6 axial; O8 on C7 axial; C11 on C12 equatorial; C15 on C14 axial; C6 on C7 equatorial; N13 on C12 axial	0.0
2	N13-C14-C15-N16 48°; C14-C15-N16-C17 160°; C15-N16-C17-N18 -4°	1.2
3	N13-C14-C15-N16 -158°; C14-C15-N16-C17 79°; C15-N16-C17-N18 10°	1.9
4	N13-C14-C15-N16 -61°; C14-C15-N16-C17 -92°; C15-N16-C17-N18 -15°	17.1
5	N13-C14-C15-N16 -68°; C14-C15-N16-C17 149°; C15-N16-C17-N18 -7°	17.6

## C#C/C=C/OCCN

conformer	shape	ΔE (kJ/mol)
1	C3-C4-O5-C6 0°; C4-O5-C6-C7 -179°; O5-C6-C7-N8 65°; C6-C7-N8-H16 -63°	0.0
2	C3-C4-O5-C6 -1°; C4-O5-C6-C7 -178°; O5-C6-C7-N8 62°; C6-C7-N8-H16 62°	0.8
3	C3-C4-O5-C6 0°; C4-O5-C6-C7 -179°; O5-C6-C7-N8 178°; C6-C7-N8-H16 -74°	5.0
4	C3-C4-O5-C6 0°; C4-O5-C6-C7 81°; O5-C6-C7-N8 59°; C6-C7-N8-H16 -58°	7.3
5	C3-C4-O5-C6 164°; C4-O5-C6-C7 -77°; O5-C6-C7-N8 -62°; C6-C7-N8-H16 177°	7.9

## C#C/C=C\OCCN

conformer	shape	ΔE (kJ/mol)
1	C3-C4-O5-C6 -171°; C4-O5-C6-C7 -167°; O5-C6-C7-N8 65°; C6-C7-N8-H16 179°	0.0
2	C3-C4-O5-C6 152°; C4-O5-C6-C7 -78°; O5-C6-C7-N8 -61°; C6-C7-N8-H16 58°	0.9
3	C3-C4-O5-C6 -177°; C4-O5-C6-C7 179°; O5-C6-C7-N8 -61°; C6-C7-N8-H16 55°	1.2
4	C3-C4-O5-C6 0°; C4-O5-C6-C7 -179°; O5-C6-C7-N8 65°; C6-C7-N8-H16 180°	1.5
5	C3-C4-O5-C6 0°; C4-O5-C6-C7 -178°; O5-C6-C7-N8 62°; C6-C7-N8-H16 61°	1.6